# Computed isomers of C14H13NO3 (isolated molecules, 298.15 K, ±1.2 kJ/mol)

| isomer | relative enthalpy (kJ/mol) |
| --- | --- |
| C=C(CO/C=C\C#CC)c1ccc([N+](=O)[O-])cc1 | 0 |
| C=C(CO/C=C/C#CC)c1ccc([N+](=O)[O-])cc1 | 4 |